## Electron affinities of radicals (calculated, gas phase, 298.15 K, ±0.5 kcal/mol)

radical: anion | electron affinity (kcal/mol)
- [SiH3]C1=CC=C(c2ccccc2)[N]1: [SiH3]c1ccc(-c2ccccc2)[n-]1 | 60.9